Calculated positions (Å), displacements from the relaxed shape (Å), forces (eV/Å, ±0.009) and work on the way back, half of force times distance (eV), distorted molecules. Atoms in the order of the SMILES, hydrogens last

**O=C(CS)NC[SiH3]**

16
positions, displacements, forces, work
O 0.717 -1.109 -1.690 -0.024 0.005 0.047 3.777 0.321 -5.876 0.183
C 0.060 -1.138 -0.759 -0.047 -0.019 -0.065 0.213 3.492 6.505 0.250
C -0.952 -2.142 -0.612 0.039 0.014 -0.112 -2.853 -0.226 0.921 0.109
S -2.008 -1.891 0.826 0.122 0.056 -0.066 -0.275 -0.712 0.499 0.053
N 0.388 -0.163 0.402 0.055 0.110 0.071 -8.020 -9.078 -1.246 0.764
C 1.363 0.668 0.278 0.006 -0.089 0.014 3.009 5.937 -2.250 0.271
Si 0.568 2.531 0.491 -0.029 0.054 0.178 0.162 -5.367 -7.610 0.825
H -0.544 -3.063 -0.361 -0.042 0.053 -0.024 1.363 -1.639 0.152 0.074
H -1.533 -2.331 -1.519 0.006 -0.100 -0.086 0.178 0.454 0.140 0.028
H -2.783 -1.037 0.229 0.045 -0.105 -0.142 -0.760 0.829 -0.231 0.044
H -0.250 -0.484 1.167 0.020 -0.138 0.034 1.370 1.400 -0.399 0.090
H 2.091 0.701 0.996 0.010 0.081 -0.073 2.080 -0.807 2.110 0.099
H 1.897 0.442 -0.705 0.012 -0.168 -0.027 -0.743 0.886 0.966 0.092
H -0.402 2.374 -0.887 -0.129 -0.291 -0.024 1.317 0.750 1.712 0.215
H 1.554 3.389 0.370 -0.103 -0.114 0.040 2.870 3.316 -0.066 0.338
H -0.341 2.603 1.377 -0.118 0.001 -0.159 -3.689 0.445 4.673 0.154

Sum of the work: 3.587 eV. Energy above the relaxed shape: 3.655 eV

**C[Si](C)(C)C/C(O)=C/Oc1ccccc1**

33
positions, displacements, forces, work
C -0.286 -2.142 0.679 -0.025 0.013 -0.007 0.292 0.062 0.671 0.006
Si -1.016 -1.323 2.188 0.003 0.040 -0.010 -0.062 -0.729 -0.124 0.014
C -0.405 -2.176 3.739 0.000 0.032 -0.008 -1.204 -1.302 0.285 0.022
C -2.873 -1.427 2.129 0.006 0.025 0.008 0.275 -1.395 -1.170 0.021
C -0.435 0.449 2.237 0.009 0.009 -0.034 0.199 0.347 0.892 0.013
C -0.538 1.163 0.960 -0.010 0.029 -0.004 0.239 -0.492 0.305 0.009
O -1.792 1.252 0.480 0.006 0.005 0.001 -0.822 -0.382 0.685 0.003
C 0.490 1.608 0.258 -0.027 0.016 -0.010 1.942 -0.738 1.294 0.039
O 0.269 2.224 -0.901 -0.005 -0.026 0.028 -0.282 1.064 -2.318 0.046
C 0.925 1.773 -2.047 -0.002 -0.004 -0.006 -0.419 -0.512 1.648 0.004
C 0.932 2.605 -3.111 -0.021 -0.022 0.033 0.261 1.899 -1.749 0.052
C 1.576 2.246 -4.306 -0.001 0.032 0.004 -0.506 -1.094 2.037 0.013
C 2.160 1.016 -4.389 -0.021 0.056 -0.006 0.967 -2.192 0.001 0.072
C 2.161 0.133 -3.286 0.015 0.011 -0.008 -0.767 1.063 0.030 0.000
C 1.518 0.525 -2.109 0.000 0.005 -0.010 0.481 -1.300 0.414 0.005
H 0.799 -2.095 0.740 -0.029 0.004 0.024 0.139 0.058 -0.157 0.004
H -0.620 -1.662 -0.218 -0.022 -0.007 0.005 -0.111 0.385 -0.606 0.002
H -0.555 -3.181 0.611 -0.016 0.027 -0.001 -0.176 -0.492 0.047 0.005
H -0.694 -3.275 3.775 0.030 -0.024 -0.002 0.036 1.264 -0.164 0.014
H 0.653 -2.201 3.831 -0.031 -0.009 0.029 1.037 0.270 0.030 0.017
H -0.819 -1.715 4.647 -0.027 0.004 0.005 0.106 -0.083 -0.212 0.002
H -3.280 -1.003 3.004 0.046 -0.017 0.002 -0.685 0.499 1.001 0.019
H -3.258 -0.911 1.249 -0.004 0.020 0.007 -0.021 0.066 0.105 -0.001
H -3.201 -2.501 2.056 0.018 -0.014 -0.029 0.302 0.937 0.163 0.006
H 0.606 0.479 2.603 0.015 0.018 -0.016 -0.377 0.009 -0.146 0.002
H -1.062 0.965 2.980 -0.016 -0.011 -0.031 0.182 -0.027 -0.003 0.001
H -1.737 1.730 -0.331 0.001 0.003 0.025 -0.058 0.571 -1.040 0.012
H 1.540 1.527 0.594 0.000 -0.012 -0.013 -0.755 0.041 -0.094 0.000
H 0.511 3.607 -3.041 0.024 0.009 0.024 -0.075 -0.349 0.176 0.000
H 1.614 2.848 -5.138 0.016 -0.029 0.026 -0.143 1.577 -1.519 0.044
H 2.631 0.633 -5.302 -0.039 -0.011 -0.010 -0.192 0.513 0.280 0.000
H 2.589 -0.850 -3.344 -0.016 0.006 -0.020 0.187 -0.166 -0.116 0.001
H 1.473 -0.167 -1.244 -0.003 -0.027 0.001 0.010 0.626 -0.650 0.009

Sum of the work: 0.455 eV. Energy above the relaxed shape: 0.442 eV

**COCCN(C)C(=O)C[C@@H]1CO1**

27
positions, displacements, forces, work
C 1.244 -2.527 2.976 0.073 -0.045 0.063 -4.943 0.759 -3.589 0.311
O 1.068 -2.105 1.507 0.043 -0.006 -0.059 -0.136 -0.919 2.635 0.078
C -0.333 -2.088 1.206 0.000 -0.022 0.028 2.837 2.253 -0.931 0.038
C -0.388 -1.535 -0.157 0.019 0.036 0.091 -2.190 -1.633 -3.434 0.206
N 0.054 -0.215 -0.381 -0.021 -0.008 0.006 5.230 -0.354 -0.703 0.056
C 1.535 0.025 -0.767 0.052 0.013 -0.086 -1.970 -0.351 4.060 0.228
C -0.699 0.781 -0.139 0.102 -0.008 -0.020 -7.600 3.028 1.430 0.414
O -1.989 0.574 0.166 -0.015 0.007 0.002 4.422 0.763 -0.789 0.031
C -0.278 2.294 -0.222 0.021 0.075 -0.029 1.955 -2.499 1.064 0.089
C -0.439 2.884 -1.588 0.028 0.053 -0.027 -1.503 -0.890 3.004 0.085
C -1.373 2.327 -2.577 0.073 -0.020 -0.049 -6.583 3.340 0.503 0.286
O -0.124 2.051 -2.589 -0.076 -0.002 0.096 6.726 -2.615 -3.491 0.421
H 0.752 -3.490 3.108 -0.011 -0.007 0.023 0.308 -0.115 0.015 0.001
H 0.674 -1.786 3.517 0.012 -0.006 -0.063 0.313 0.216 0.605 0.018
H 2.225 -2.533 3.094 -0.008 -0.047 -0.044 4.130 -0.040 0.959 0.037
H -0.712 -3.039 1.255 0.060 0.031 0.009 -1.266 -2.259 0.202 0.072
H -0.857 -1.353 1.735 0.045 0.044 -0.096 -0.862 0.658 1.836 0.093
H 0.168 -2.161 -0.863 -0.028 0.051 0.026 0.080 -0.093 0.242 0.000
H -1.451 -1.533 -0.556 -0.008 0.070 0.022 1.014 -0.231 0.764 0.004
H 1.585 0.852 -1.382 -0.016 0.004 -0.020 0.174 1.499 -1.244 -0.014
H 1.888 -0.840 -1.202 0.020 0.037 -0.030 0.577 -1.693 -1.114 0.009
H 2.107 0.157 0.196 0.041 -0.013 -0.031 -0.484 0.056 -1.045 -0.006
H 0.826 2.295 0.175 0.084 -0.010 0.059 -1.825 0.594 -0.887 0.106
H -0.908 2.788 0.493 0.000 0.000 -0.016 -0.183 0.230 0.326 0.003
H -0.172 3.880 -1.588 0.000 0.007 0.037 0.721 2.038 -0.808 0.008
H -2.118 1.633 -2.273 -0.053 0.134 -0.007 -0.105 -1.070 0.425 0.070
H -1.873 3.081 -3.247 -0.025 0.050 0.017 1.163 -0.669 -0.036 0.032

Sum of the work: 2.674 eV. Energy above the relaxed shape: 2.649 eV